Computed reaction energies (isolated molecules, 298.15 K, machine-learned potential, ±0.7 kcal/mol):

{"reaction": "SCOc1cccc(Cl)c1 + ClCl -> SC(Cl)Oc1cccc(Cl)c1 + Cl", "type": "chlorination of a saturated carbon", "reaction_enthalpy_kcal_per_mol": -27.3, "gibbs_energy_of_reaction_kcal_per_mol": -26.6, "log10_k": 19.5}
{"reaction": "SCOc1cccc(Cl)c1 + O[N+](=O)[O-] -> O=[N+]([O-])c1c(Cl)cccc1OCS + O", "type": "nitration of the aromatic ring with nitric acid", "reaction_enthalpy_kcal_per_mol": -21.2, "gibbs_energy_of_reaction_kcal_per_mol": -19.9, "log10_k": 14.6}